## Geometry and vibrations, computed (gas phase, Å, at the energy minimum)

### CCO[C@@]12CCC[C@@]1(OCC)[C@@](SC)(N(C)C)C[C@@H](OC)C2, C17H33NO3S

Frequencies (harmonic, cm-1): 24, 51, 68, 79, 89, 98, 108, 112, 121, 136, 158, 164, 177, 181, 194, 202, 215, 228, 234, 245, 258, 262, 270, 274, 292, 298, 328, 335, 342, 355, 360, 371, 388, 407, 412, 426, 487, 509, 515, 569, 599, 631, 699, 727, 749, 762, 785, 830, 831, 833, 837, 853, 897, 907, 930, 947, 964, 978, 984, 993, 1008, 1018, 1038, 1078, 1082, 1083, 1090, 1096, 1110, 1125, 1132, 1137, 1145, 1146, 1151, 1170, 1173, 1180, 1185, 1188, 1193, 1199, 1225, 1232, 1249, 1256, 1265, 1283, 1311, 1312, 1314, 1316, 1322, 1332, 1342, 1353, 1357, 1363, 1393, 1399, 1402, 1414, 1428, 1431, 1443, 1468, 1473, 1476, 1479, 1481, 1485, 1488, 1490, 1491, 1496, 1502, 1503, 1507, 1508, 1509, 1514, 1518, 1519, 1527, 1536, 1537, 2984, 2993, 2996, 2998, 3015, 3024, 3036, 3045, 3045, 3045, 3047, 3051, 3062, 3066, 3068, 3069, 3073, 3084, 3100, 3103, 3116, 3122, 3123, 3124, 3126, 3129, 3133, 3135, 3135, 3136, 3144, 3155, 3157
Zero-point energy: 1290 kJ/mol
Entropy at 298.15 K (vibrations below 60 cm^-1 counted as 60): 687.8 J/(mol K)
Rotational constants (GHz): 0.297, 0.250, 0.238

55
C17H33NO3S
O -2.37 2.53 0.13
C 0.42 -0.57 -0.50
H 3.45 2.15 2.02
H -0.62 -3.04 -4.19
H -0.16 0.20 3.16
C 0.84 0.92 -0.60
C -2.96 -2.31 1.27
C 2.75 -0.45 -1.21
H 1.17 -2.09 -2.77
H -3.86 -2.79 0.88
C 1.61 2.59 0.99
H -0.65 -1.28 -4.28
H 0.37 -1.34 3.80
S -2.01 -1.84 -0.18
H -0.12 2.84 -0.78
C 2.02 0.86 -1.57
H 0.67 3.12 1.18
H 2.01 2.14 3.05
C -0.33 1.80 -1.01
H 2.10 3.08 0.14
C 0.20 -2.81 1.78
C 2.49 2.64 2.21
H 1.41 -0.45 2.68
C 0.37 -0.71 2.91
H 3.01 -1.00 -2.11
C -2.94 3.23 -0.94
H -2.18 3.65 -1.61
C -1.63 1.39 -0.30
C 0.13 -2.05 -2.44
H -0.24 -3.32 0.93
H -2.26 0.81 -0.99
H 2.66 1.74 -1.47
H 1.65 0.84 -2.59
H 3.67 -0.25 -0.67
C -0.80 -2.13 -3.62
H 1.30 -2.87 1.69
C 1.78 -1.24 -0.31
C -0.69 -0.79 0.62
O -0.14 -0.82 -1.79
H 2.69 3.68 2.49
H -3.60 2.59 -1.53
H -0.44 1.72 -2.09
N -0.30 -1.45 1.85
H -0.08 -3.34 2.69
C -1.37 0.56 0.94
H -0.05 -2.89 -1.76
O 1.36 1.23 0.71
H -2.43 -3.01 1.90
H -1.84 -2.13 -3.28
H -3.53 4.05 -0.52
H -3.26 -1.45 1.85
H 2.07 -1.13 0.73
H -0.76 1.15 1.61
H 1.76 -2.31 -0.54
H -2.32 0.37 1.43

### CCO[C@@]12CCC[C@@]1(OCC)[C@@](SC)(N(C)C)C[C@H](OC)C2, C17H33NO3S

Frequencies (harmonic, cm-1): 44, 50, 59, 67, 73, 84, 98, 102, 135, 140, 151, 159, 173, 184, 189, 193, 208, 234, 243, 249, 262, 263, 277, 288, 307, 309, 322, 330, 338, 348, 356, 362, 383, 393, 404, 419, 454, 508, 539, 560, 589, 634, 690, 744, 759, 771, 793, 803, 821, 829, 833, 839, 902, 923, 927, 942, 968, 977, 977, 996, 998, 1005, 1043, 1063, 1078, 1095, 1097, 1106, 1113, 1120, 1127, 1133, 1142, 1150, 1156, 1164, 1170, 1180, 1184, 1185, 1194, 1210, 1224, 1237, 1245, 1256, 1289, 1307, 1310, 1313, 1316, 1321, 1327, 1336, 1348, 1354, 1362, 1371, 1400, 1400, 1403, 1414, 1429, 1430, 1440, 1467, 1468, 1478, 1480, 1481, 1484, 1488, 1490, 1491, 1498, 1500, 1502, 1506, 1507, 1508, 1518, 1520, 1527, 1534, 1536, 1544, 2972, 2992, 2992, 2998, 3018, 3027, 3034, 3043, 3044, 3044, 3046, 3050, 3057, 3062, 3065, 3070, 3073, 3075, 3101, 3109, 3117, 3122, 3124, 3125, 3125, 3127, 3128, 3132, 3133, 3133, 3136, 3144, 3198
Zero-point energy: 1290 kJ/mol
Entropy at 298.15 K (vibrations below 60 cm^-1 counted as 60): 694.7 J/(mol K)
Rotational constants (GHz): 0.294, 0.259, 0.230

55
C17H33NO3S
H -2.95 -3.30 0.73
O 0.97 -0.43 3.30
C 0.40 -1.02 -0.45
C -1.46 0.43 -1.76
H 2.34 -0.99 4.67
H 3.54 -0.05 -1.25
H 1.30 0.79 -2.80
H 2.08 -3.47 -0.55
H 1.22 2.82 1.38
H -2.93 1.27 0.80
H 2.55 1.14 -0.39
H 1.63 0.61 1.66
H -2.65 -2.08 -1.39
H -0.63 0.88 -2.29
N 1.55 -0.56 -1.18
C -2.44 1.54 -1.31
H -3.47 1.27 -1.49
C 1.31 3.96 -0.45
C 0.73 -1.28 1.04
O 0.22 1.88 -0.16
C 1.51 -3.41 -1.47
O -1.91 -0.97 0.21
H 3.00 -0.02 3.33
H -0.31 3.57 0.92
S -0.11 -2.68 -1.18
C -0.93 -0.17 -0.46
C 0.58 3.06 0.53
H 1.31 -4.42 -1.82
H 2.96 -0.41 0.37
H 2.38 -0.57 -3.08
H 0.64 -0.84 -3.03
H 2.07 -2.86 -2.22
C -0.50 0.73 1.87
C 1.45 -0.27 -2.59
H 0.66 4.23 -1.28
H -2.24 2.45 -1.88
C -3.00 -1.55 -0.50
C 0.80 -0.05 1.94
H -1.30 0.11 2.27
H -3.99 -2.01 1.35
C 2.69 0.07 -0.57
H -0.06 -1.92 1.43
H -4.52 -2.99 -0.03
H 1.66 -1.85 1.09
H -1.91 -0.32 -2.41
H 2.19 3.45 -0.85
H 1.64 4.87 0.05
H -2.16 2.81 0.46
H 2.59 -1.73 3.08
C 2.30 -0.82 3.60
C -3.66 -2.53 0.45
H -3.70 -0.78 -0.81
H -0.43 1.62 2.50
C -2.17 1.76 0.19
C -0.82 1.09 0.44

### C[C@@]1(C(=O)O)C[C@@H](O)[C@](C)(Cc2ccc3cnccc3c2)C1, C18H21NO3

Frequencies (harmonic, cm-1): 26, 34, 60, 73, 83, 121, 139, 162, 197, 210, 230, 260, 267, 273, 279, 280, 294, 306, 327, 352, 390, 395, 401, 422, 464, 484, 499, 525, 538, 558, 573, 578, 601, 614, 646, 683, 740, 752, 753, 793, 794, 801, 820, 848, 869, 891, 903, 908, 918, 951, 958, 961, 976, 986, 991, 994, 1022, 1045, 1055, 1088, 1110, 1128, 1142, 1153, 1157, 1171, 1180, 1185, 1194, 1236, 1246, 1248, 1278, 1279, 1292, 1295, 1299, 1306, 1336, 1361, 1368, 1381, 1396, 1398, 1410, 1415, 1424, 1441, 1449, 1483, 1488, 1497, 1499, 1500, 1504, 1509, 1513, 1532, 1617, 1629, 1678, 1798, 3030, 3034, 3037, 3046, 3050, 3073, 3080, 3105, 3111, 3115, 3125, 3131, 3133, 3148, 3168, 3169, 3177, 3188, 3194, 3754, 3847
Zero-point energy: 947 kJ/mol
Entropy at 298.15 K (vibrations below 60 cm^-1 counted as 60): 588.5 J/(mol K)
Rotational constants (GHz): 0.527, 0.219, 0.192

43
C18H21NO3
C 3.23 3.29 1.78
H -0.82 -1.78 -3.54
H -1.80 -3.52 0.74
H -3.92 1.53 0.10
H 1.76 1.11 -1.34
H 1.11 -2.53 -1.35
C -1.20 0.10 -1.58
C -1.33 -1.84 -0.11
C 1.52 -0.74 -0.28
H 3.49 4.34 1.76
H 2.63 3.23 -0.27
C -2.59 -1.00 0.04
H 3.26 0.89 3.98
H -1.79 0.18 -2.49
C -1.33 1.04 0.75
C 2.75 2.67 0.65
C -3.28 1.33 -0.75
H 1.23 -1.10 -2.36
C 2.42 1.30 0.70
C 2.60 0.63 1.93
H -0.39 0.83 -1.65
H 2.44 -1.25 2.97
C -2.13 0.40 -0.38
C 1.76 -1.40 0.95
H -0.32 2.56 1.14
N 3.41 2.66 2.97
C -0.69 -1.36 -1.43
O -1.13 0.57 1.84
H -3.35 -1.35 -0.66
C 3.11 1.38 3.02
H 1.50 -2.45 1.03
H -2.90 2.28 -1.13
C 1.89 0.59 -0.40
H -2.99 -1.02 1.05
H -0.86 -3.23 -2.52
C 0.85 -1.47 -1.41
C -1.19 -2.20 -2.60
O -1.54 -3.24 -0.15
H -3.88 0.86 -1.53
O -0.85 2.25 0.39
H -2.28 -2.20 -2.65
H -0.67 -1.59 0.72
C 2.28 -0.74 2.03

### C[C@@]1(C(=O)O)C[C@H](O)[C@@](C)(Cc2ccc3cnccc3c2)C1, C18H21NO3

Frequencies (harmonic, cm-1): 21, 31, 45, 49, 93, 113, 157, 165, 187, 197, 229, 265, 271, 273, 289, 308, 332, 337, 354, 390, 394, 411, 423, 455, 475, 498, 507, 539, 542, 554, 576, 622, 646, 647, 675, 702, 746, 773, 784, 793, 800, 810, 827, 845, 865, 882, 892, 906, 915, 934, 949, 956, 966, 976, 981, 988, 992, 1022, 1054, 1065, 1111, 1125, 1141, 1156, 1164, 1178, 1187, 1193, 1210, 1232, 1242, 1255, 1269, 1281, 1284, 1297, 1311, 1336, 1348, 1352, 1366, 1376, 1397, 1399, 1412, 1421, 1422, 1442, 1470, 1487, 1489, 1495, 1502, 1502, 1505, 1507, 1511, 1535, 1616, 1629, 1678, 1777, 3033, 3036, 3044, 3051, 3053, 3071, 3087, 3104, 3106, 3117, 3120, 3135, 3140, 3144, 3171, 3174, 3180, 3191, 3197, 3698, 3758
Zero-point energy: 949 kJ/mol
Entropy at 298.15 K (vibrations below 60 cm^-1 counted as 60): 585.7 J/(mol K)
Rotational constants (GHz): 0.674, 0.138, 0.126

43
C18H21NO3
C 1.81 0.17 2.21
O 4.00 -0.83 2.42
H 0.24 -2.84 1.97
C -2.36 1.73 -2.44
C -3.31 0.75 -4.81
H 2.96 -2.33 1.80
C 1.03 -2.12 1.74
C 0.64 -1.25 0.52
H 1.37 1.56 3.81
H 0.70 -1.33 -1.64
H -1.88 3.33 -1.07
C 1.17 1.45 2.75
H -1.05 1.83 0.68
H -1.04 -0.42 1.62
N -3.30 2.10 -4.63
H -3.70 0.41 -5.76
C -2.37 0.33 -2.63
H -2.91 -1.21 -4.07
C -2.84 2.56 -3.49
C -1.89 -0.51 -1.61
C 1.56 -0.03 0.68
H 1.55 2.33 2.24
O 3.84 1.39 2.51
H 4.80 1.26 2.57
H 2.50 -0.23 0.16
C -2.88 -0.14 -3.87
C -1.40 0.01 -0.43
H -2.84 3.63 -3.36
H 1.82 -1.50 3.66
H 0.24 -0.84 3.30
O 2.21 -2.86 1.52
C -1.87 2.26 -1.23
C 1.20 -1.10 2.86
C 3.31 0.17 2.40
H -1.91 -1.58 -1.76
H 1.14 0.87 0.23
H -1.42 -1.83 0.64
C 0.89 -1.98 -0.79
H 0.09 1.40 2.61
H 0.25 -2.86 -0.88
H 1.92 -2.32 -0.84
C -1.41 1.42 -0.25
C -0.86 -0.89 0.65

### c1ccc(CO[C@@]23CCC[C@H]2NCC3)cc1, C14H19NO

Frequencies (harmonic, cm-1): 27, 42, 55, 102, 133, 170, 188, 206, 243, 299, 340, 354, 410, 419, 468, 486, 552, 586, 623, 628, 654, 709, 724, 745, 760, 783, 801, 822, 862, 864, 880, 899, 924, 925, 976, 987, 991, 1006, 1011, 1012, 1018, 1034, 1046, 1049, 1085, 1105, 1116, 1136, 1172, 1179, 1184, 1188, 1195, 1227, 1232, 1251, 1265, 1289, 1294, 1301, 1311, 1325, 1327, 1346, 1352, 1356, 1363, 1397, 1402, 1474, 1485, 1488, 1492, 1497, 1498, 1514, 1515, 1532, 1634, 1654, 2997, 3020, 3054, 3058, 3064, 3067, 3069, 3076, 3099, 3110, 3114, 3128, 3130, 3164, 3179, 3189, 3197, 3207, 3507
Zero-point energy: 810 kJ/mol
Entropy at 298.15 K (vibrations below 60 cm^-1 counted as 60): 486.1 J/(mol K)
Rotational constants (GHz): 1.185, 0.341, 0.313

35
C14H19NO
H -1.03 0.30 5.32
H -0.77 1.88 1.34
H 0.78 -1.81 -2.84
H -1.56 -1.38 -0.27
H -2.00 -2.16 1.95
C 0.48 -0.39 -1.26
H -1.07 0.39 -3.73
H 0.06 2.05 -2.54
C -0.85 1.23 3.39
H -2.55 0.08 -0.31
H 2.31 0.03 -2.21
H 1.81 0.55 1.35
C -1.40 -0.16 1.48
C 2.14 0.21 0.37
C -1.14 0.17 4.25
H 1.26 1.92 -0.29
C -1.57 -0.32 -0.01
H -0.53 2.18 3.79
C 1.49 0.62 -1.79
C 1.29 -1.01 -0.12
H 1.42 1.77 -3.64
N 2.00 1.31 -0.62
C 0.03 -1.08 -2.53
H -1.77 -1.88 4.39
O -0.60 0.40 -0.75
H 0.39 -0.19 -4.51
H -0.92 -1.60 -2.43
H 1.93 -1.79 -0.52
C -0.04 0.10 -3.55
H 3.19 -0.08 0.45
C -1.56 -1.05 3.73
C 0.75 1.30 -2.93
C -1.69 -1.21 2.35
H 0.69 -1.44 0.67
C -0.99 1.06 2.01

### C=C[C@H]1[C@H]2C=CC=C[C@@H]12, C9H10

Frequencies (harmonic, cm-1): 75, 152, 193, 285, 353, 378, 505, 522, 596, 596, 732, 751, 759, 778, 815, 865, 921, 942, 947, 976, 981, 990, 1004, 1017, 1029, 1088, 1126, 1155, 1190, 1204, 1262, 1321, 1356, 1362, 1400, 1433, 1470, 1480, 1610, 1681, 1689, 3144, 3161, 3162, 3173, 3176, 3182, 3189, 3193, 3204, 3238
Zero-point energy: 424 kJ/mol
Entropy at 298.15 K (vibrations below 60 cm^-1 counted as 60): 360.6 J/(mol K)
Rotational constants (GHz): 2.720, 1.374, 1.364

19
C9H10
H 1.32 -1.71 1.22
C -1.53 -1.22 -2.14
C -0.82 -0.56 -1.23
H 2.79 -0.24 -0.15
H 0.13 3.03 0.60
C -0.41 -0.29 1.34
C 1.52 1.43 0.06
H -1.78 -0.77 -3.09
C 0.29 1.97 0.63
H -0.81 -0.77 2.22
H 2.23 2.11 -0.38
H -0.48 0.45 -1.44
C 1.82 0.12 0.17
H -0.82 -2.13 0.24
C -0.58 1.17 1.28
H -1.88 -2.23 -1.96
H -1.41 1.61 1.82
C -0.46 -1.13 0.08
C 0.88 -0.85 0.73